Computed conformers (gas phase, atoms numbered as in the SMILES, hydrogens last, ±0.1 kcal/mol)

**NCc1cccc(C(=O)OCO)c1**

conformer,shape,energy above the lowest (kcal/mol)
1,H14-N1-C2-C3 -67°; N1-C2-C3-C4 -43°; C6-C7-C8-O9 178°; C7-C8-O10-C11 178°; C8-O10-C11-O12 68°; hydrogen bond O12-H···O9 2.18 Å,0.00
2,H14-N1-C2-C3 68°; N1-C2-C3-C4 35°; C6-C7-C8-O9 1°; C7-C8-O10-C11 179°; C8-O10-C11-O12 68°; hydrogen bond O12-H···O9 2.19 Å,0.10
3,H14-N1-C2-C3 -59°; N1-C2-C3-C4 -91°; C6-C7-C8-O9 176°; C7-C8-O10-C11 -180°; C8-O10-C11-O12 -68°; hydrogen bond O12-H···O9 2.21 Å,0.34
4,H14-N1-C2-C3 58°; N1-C2-C3-C4 -90°; C6-C7-C8-O9 3°; C7-C8-O10-C11 179°; C8-O10-C11-O12 68°; hydrogen bond O12-H···O9 2.21 Å,0.36
5,H14-N1-C2-C3 175°; N1-C2-C3-C4 -44°; C6-C7-C8-O9 178°; C7-C8-O10-C11 -180°; C8-O10-C11-O12 -178°,3.66

**NCc1cccc(C(=O)OCS)c1**

conformer,shape,energy above the lowest (kcal/mol)
1,H14-N1-C2-C3 67°; N1-C2-C3-C4 45°; C6-C7-C8-O9 -178°; C7-C8-O10-C11 -178°; C8-O10-C11-S12 77°,0.00
2,H14-N1-C2-C3 176°; N1-C2-C3-C4 137°; C6-C7-C8-O9 -1°; C7-C8-O10-C11 -179°; C8-O10-C11-S12 77°,0.30
3,H14-N1-C2-C3 -59°; N1-C2-C3-C4 -93°; C6-C7-C8-O9 178°; C7-C8-O10-C11 179°; C8-O10-C11-S12 -78°,0.31
4,H14-N1-C2-C3 -58°; N1-C2-C3-C4 88°; C6-C7-C8-O9 -2°; C7-C8-O10-C11 179°; C8-O10-C11-S12 -78°,0.34
5,H14-N1-C2-C3 68°; N1-C2-C3-C4 -143°; C6-C7-C8-O9 180°; C7-C8-O10-C11 -179°; C8-O10-C11-S12 77°,0.51

**Nc1cccc(C(=O)OCCc2ccccc2)c1**

conformer,shape,energy above the lowest (kcal/mol)
1,H19-N1-C2-C3 158°; C5-C6-C7-O8 174°; C6-C7-O9-C10 175°; C7-O9-C10-C11 -78°; O9-C10-C11-C12 -57°,0.00
2,H19-N1-C2-C3 157°; C5-C6-C7-O8 -9°; C6-C7-O9-C10 175°; C7-O9-C10-C11 -79°; O9-C10-C11-C12 -55°,0.02
3,H19-N1-C2-C3 27°; C5-C6-C7-O8 -179°; C6-C7-O9-C10 178°; C7-O9-C10-C11 -81°; O9-C10-C11-C12 -177°,0.03
4,H19-N1-C2-C3 157°; C5-C6-C7-O8 0°; C6-C7-O9-C10 -179°; C7-O9-C10-C11 82°; O9-C10-C11-C12 178°,0.22
5,H19-N1-C2-C3 -28°; C5-C6-C7-O8 -176°; C6-C7-O9-C10 -178°; C7-O9-C10-C11 178°; O9-C10-C11-C12 -63°,0.34

**Nc1cccc(C(=O)OCCl)c1**

conformer,shape,energy above the lowest (kcal/mol)
1,H13-N1-C2-C3 158°; C5-C6-C7-O8 -176°; C6-C7-O9-C10 -177°; C7-O9-C10-Cl11 85°,0.00
2,H13-N1-C2-C3 -27°; C5-C6-C7-O8 179°; C6-C7-O9-C10 -179°; C7-O9-C10-Cl11 180°,1.48
3,H13-N1-C2-C3 -158°; C5-C6-C7-O8 -2°; C6-C7-O9-C10 180°; C7-O9-C10-Cl11 179°,1.58

**Nc1cccc(C(=O)OCF)c1**

conformer,shape,energy above the lowest (kcal/mol)
1,H13-N1-C2-C3 -27°; C5-C6-C7-O8 179°; C6-C7-O9-C10 178°; C7-O9-C10-F11 -84°,0.00
2,H13-N1-C2-C3 158°; C5-C6-C7-O8 -2°; C6-C7-O9-C10 178°; C7-O9-C10-F11 -85°,0.20
3,H13-N1-C2-C3 -158°; C5-C6-C7-O8 179°; C6-C7-O9-C10 -180°; C7-O9-C10-F11 -179°,1.35
4,H13-N1-C2-C3 -27°; C5-C6-C7-O8 -1°; C6-C7-O9-C10 180°; C7-O9-C10-F11 179°,1.46

**Nc1cccc(C(=O)OCO)c1**

conformer,shape,energy above the lowest (kcal/mol)
1,H13-N1-C2-C3 -158°; C5-C6-C7-O8 -179°; C6-C7-O9-C10 178°; C7-O9-C10-O11 68°; O9-C10-O11-H20 -73°; hydrogen bond O11-H···O8 2.20 Å,0.00
2,H13-N1-C2-C3 27°; C5-C6-C7-O8 -2°; C6-C7-O9-C10 -178°; C7-O9-C10-O11 -69°; O9-C10-O11-H20 73°; hydrogen bond O11-H···O8 2.20 Å,0.12
3,H13-N1-C2-C3 158°; C5-C6-C7-O8 -176°; C6-C7-O9-C10 180°; C7-O9-C10-O11 -178°; O9-C10-O11-H20 70°,3.63
4,H13-N1-C2-C3 27°; C5-C6-C7-O8 -3°; C6-C7-O9-C10 180°; C7-O9-C10-O11 -180°; O9-C10-O11-H20 -71°,3.79